Computed positions (Å), relaxed positions (Å), forces (eV/Å, ±0.009) and work on the way back, half of force times distance (eV), a distorted molecule. Atoms in the order of the SMILES, hydrogens last

**FCC[C@H](Br)CF**

Positions:
F1 0.49 1.70 -1.78
C2 1.04 1.60 -0.54
C3 0.75 0.23 -0.14
C4 -0.67 -0.14 0.12
Br5 -1.58 0.87 1.45
C6 -0.97 -1.69 0.43
F7 -0.31 -2.44 -0.49
H8 0.42 2.35 0.11
H9 2.01 1.80 -0.56
H10 1.28 -0.58 -0.62
H11 1.14 0.08 0.99
H12 -1.19 -0.05 -0.81
H13 -1.97 -1.88 0.53
H14 -0.45 -1.84 1.36

Relaxed positions:
F1 0.46 1.70 -1.80
C2 0.98 1.59 -0.51
C3 0.76 0.19 -0.01
C4 -0.70 -0.20 0.08
Br5 -1.62 0.84 1.46
C6 -0.91 -1.65 0.45
F7 -0.35 -2.44 -0.55
H8 0.47 2.33 0.10
H9 2.04 1.83 -0.56
H10 1.25 -0.51 -0.69
H11 1.23 0.09 0.98
H12 -1.22 0.03 -0.85
H13 -1.97 -1.89 0.51
H14 -0.41 -1.89 1.39

Forces:
F1 -0.17 0.73 -1.81
C2 -5.16 0.57 1.18
C3 1.04 -1.91 6.13
C4 -1.69 -2.60 -2.04
Br5 -0.10 0.34 0.31
C6 4.40 3.12 1.08
F7 -0.33 -0.47 -0.74
H8 1.43 -1.23 -0.76
H9 3.85 1.05 -0.13
H10 0.07 0.01 -0.96
H11 -0.01 0.61 -2.11
H12 -0.69 0.83 -0.43
H13 -2.56 -0.56 -0.31
H14 -0.10 -0.50 0.58

Work:
F1 0.02
C2 0.17
C3 0.44
C4 0.14
Br5 0.00
C6 0.21
F7 0.03
H8 0.05
H9 0.07
H10 0.03
H11 0.01
H12 0.05
H13 0.01
H14 0.02

Sum of the work: 1.26 eV. Energy above the relaxed shape: 1.29 eV